# Enthalpies of isomers (computed, isolated molecules, 298.15 K, ±4 kJ/mol)

## C17H21N5OS

isomer: relative enthalpy (kJ/mol)
C/C=C/c1ccc(/C=C\[C@@H]2C[C@H](SC)N2)cc1NCc1nnno1: 468
CSc1ccnc(NC(=O)[C@@H]2Cc3nccnc3[C@H]2C(C)(C)C)n1: 6
O=C(N[C@@]12NCN[C@@H]1CC[C@H]1SCC[C@H]12)n1cnc2ccccc21: 0

## C10H12O4S

CS(=O)(=O)c1cccc(CCC(=O)O)c1: 0
O=S(=O)(O)Oc1cccc(CC2CC2)c1: 131
CC(=O)COc1cccc(S(C)(=O)=O)c1: 118
CC(=O)c1cccc(OCS(C)(=O)=O)c1: 112

## C11H16F3N3O5

CC(C)[C@@H]1C[C@@H](C(=O)O)[C@H](C(F)(F)F)[C@H]([N+](=O)[O-])N1C(N)=O: 139
CC(=O)N[C@@H]1[C@@]2(N)[C@H](OC(F)(F)F)[C@@H](O)C[C@H](N)[C@@]12C(=O)O: 0